Bond strengths (calculated, isolated molecules, 298.15 K, from a machine-learned potential, ±1.8 kJ/mol)

OC(F)CCF:

bond: radicals formed; bond dissociation enthalpy (kJ/mol)
C-F: O[CH]CCF + fluorine atom ([F]); 492.5
C-F: [CH2]CC(O)F + fluorine atom ([F]); 473.6
O-H: [O]C(F)CCF + hydrogen atom ([H]); 442.8
C-O: hydroxyl radical ([OH]) + F[CH]CCF; 441.4
C-H: OC(F)[CH]CF + hydrogen atom ([H]); 428.5
C-H: OC(F)C[CH]F + hydrogen atom ([H]); 422.5
C-H: O[C](F)CCF + hydrogen atom ([H]); 414.7
C-C: [CH2]C(O)F + [CH2]F; 394.5
C-C: O[CH]F + [CH2]CF; 391.1

OC(F)Cc1ccco1:

C-H: OC(F)Cc1[c]cco1 + hydrogen atom ([H]); 503.6
C-H: OC(F)Cc1cc[c]o1 + hydrogen atom ([H]); 503.1
C-H: OC(F)Cc1c[c]co1 + hydrogen atom ([H]); 502.6
C-F: O[CH]Cc1ccco1 + fluorine atom ([F]); 494.6
C-C: [CH2]C(O)F + [c]1ccco1; 477.3
O-H: [O]C(F)Cc1ccco1 + hydrogen atom ([H]); 443.2
C-O: hydroxyl radical ([OH]) + F[CH]Cc1ccco1; 442.1
C-H: O[C](F)Cc1ccco1 + hydrogen atom ([H]); 416.0
C-H: OC(F)[CH]c1ccco1 + hydrogen atom ([H]); 367.8
C-C: O[CH]F + [CH2]c1ccco1; 323.0

OC(O)CC(F)(F)F:

C-F: OC(O)C[C](F)F + fluorine atom ([F]); 530.3
O-H: [O]C(O)CC(F)(F)F + hydrogen atom ([H]); 448.2
C-H: OC(O)[CH]C(F)(F)F + hydrogen atom ([H]); 433.6
C-C: [CH2]C(O)O + F[C](F)F; 418.9
C-O: hydroxyl radical ([OH]) + O[CH]CC(F)(F)F; 410.8
C-H: O[C](O)CC(F)(F)F + hydrogen atom ([H]); 394.5
C-C: O[CH]O + [CH2]C(F)(F)F; 385.3

OC(O)CCF:

C-F: [CH2]CC(O)O + fluorine atom ([F]); 474.9
O-H: [O]C(O)CCF + hydrogen atom ([H]); 445.2
C-H: OC(O)[CH]CF + hydrogen atom ([H]); 427.4
C-H: OC(O)C[CH]F + hydrogen atom ([H]); 419.8
C-O: hydroxyl radical ([OH]) + O[CH]CCF; 416.3
C-H: O[C](O)CCF + hydrogen atom ([H]); 397.3
C-C: [CH2]C(O)O + [CH2]F; 393.8
C-C: O[CH]O + [CH2]CF; 389.0

OC(O)C[SiH3]:

O-H: [O]C(O)C[SiH3] + hydrogen atom ([H]); 445.2
C-O: hydroxyl radical ([OH]) + O[CH]C[SiH3]; 415.3
C-H: OC(O)[CH][SiH3] + hydrogen atom ([H]); 413.6
C-H: O[C](O)C[SiH3] + hydrogen atom ([H]); 403.9
Si-H: OC(O)C[SiH2] + hydrogen atom ([H]); 386.7
C-C: O[CH]O + [CH2][SiH3]; 371.7
C-Si: [CH2]C(O)O + [SiH3]; 366.0

OC([SiH3])CBr:

C-H: OC([SiH3])[CH]Br + hydrogen atom ([H]); 416.8
O-H: [O]C([SiH3])CBr + hydrogen atom ([H]); 416.4
Si-H: OC([SiH2])CBr + hydrogen atom ([H]); 389.0
C-O: hydroxyl radical ([OH]) + [SiH3][CH]CBr; 369.2
C-H: O[C]([SiH3])CBr + hydrogen atom ([H]); 364.6
C-C: O[CH][SiH3] + [CH2]Br; 343.7
C-Si: O[CH]CBr + [SiH3]; 311.2
C-Br: [CH2]C(O)[SiH3] + bromine atom ([Br]); 294.7

OC([SiH3])CCl:

O-H: [O]C([SiH3])CCl + hydrogen atom ([H]); 415.7
C-H: OC([SiH3])[CH]Cl + hydrogen atom ([H]); 412.2
Si-H: OC([SiH2])CCl + hydrogen atom ([H]); 386.9
C-O: hydroxyl radical ([OH]) + [SiH3][CH]CCl; 376.1
C-H: O[C]([SiH3])CCl + hydrogen atom ([H]); 369.9
C-Cl: [CH2]C(O)[SiH3] + chlorine atom ([Cl]); 350.9
C-C: O[CH][SiH3] + [CH2]Cl; 337.6
C-Si: O[CH]CCl + [SiH3]; 320.0

OCC(O)CB(O)O:

B-O: O[B]CC(O)CO + hydroxyl radical ([OH]); 639.3
O-H: [O]B(O)CC(O)CO + hydrogen atom ([H]); 481.2
O-H: [O]C(CO)CB(O)O + hydrogen atom ([H]); 457.7
C-B: [CH2]C(O)CO + O[B]O; 449.3
O-H: [O]CC(O)CB(O)O + hydrogen atom ([H]); 441.1
C-H: OCC(O)[CH]B(O)O + hydrogen atom ([H]); 405.6
C-O: hydroxyl radical ([OH]) + [CH2]C(O)CB(O)O; 404.5
C-O: OC[CH]CB(O)O + hydroxyl radical ([OH]); 403.1
C-H: O[CH]C(O)CB(O)O + hydrogen atom ([H]); 403.0
C-H: OC[C](O)CB(O)O + hydrogen atom ([H]); 392.0
C-C: [CH2]O + O[CH]CB(O)O; 360.4
C-C: O[CH]CO + [CH2]B(O)O; 357.5